Electron affinities of radicals, calculated (isolated molecules, 298.15 K, ±2 kJ/mol):

| radical | anion | electron affinity (kJ/mol) |
| --- | --- | --- |
| CC(=O)Nc1cc([NH])n[nH]1 | CC(=O)Nc1cc([NH-])n[nH]1 | 140 |
| [CH2]C(=O)c1cc(NC(C)=O)[nH]n1 | [CH2-]C(=O)c1cc(NC(C)=O)[nH]n1 | 178 |
| [CH2]C(=O)Nc1cc(CC(=O)O)[nH]n1 | [CH2-]C(=O)Nc1cc(CC(=O)O)[nH]n1 | 185 |
| [CH2]C(=O)Nc1cc(Br)[nH]n1 | [CH2-]C(=O)Nc1cc(Br)[nH]n1 | 187 |
| [CH2]C(=O)Nc1cc(C(C)=O)[nH]n1 | [CH2-]C(=O)Nc1cc(C(C)=O)[nH]n1 | 194 |
| [CH2]C(=O)Nc1cc(C(F)(F)F)[nH]n1 | [CH2-]C(=O)Nc1cc(C(F)(F)F)[nH]n1 | 197 |
| [CH2]C(=O)Nc1cc(C=O)[nH]n1 | [CH2-]C(=O)Nc1cc(C=O)[nH]n1 | 200 |
| CC(=O)Nc1cc([O])n[nH]1 | CC(=O)Nc1cc([O-])n[nH]1 | 205 |
| [CH2]C(=O)Nc1cc(N)n[nH]1 | [CH2-]C(=O)Nc1cc(N)n[nH]1 | 213 |
| [CH2]C(=O)Nc1cc(O)n[nH]1 | [CH2-]C(=O)Nc1cc(O)n[nH]1 | 222 |
| CC(=O)NC1=CC(N)=N[N]1 | CC(=O)Nc1cc(N)n[n-]1 | 226 |
| CC(=O)Nc1cc([CH]C(=O)O)[nH]n1 | CC(=O)Nc1cc([CH-]C(=O)O)[nH]n1 | 231 |
| [CH2]C(=O)Nc1cc(F)n[nH]1 | [CH2-]C(=O)Nc1cc(F)n[nH]1 | 235 |
| [CH2]C(=O)c1cc(NC(C)=O)n[nH]1 | [CH2-]C(=O)c1cc(NC(C)=O)n[nH]1 | 241 |
| [CH2]C(=O)Nc1cc(C(C)=O)n[nH]1 | [CH2-]C(=O)Nc1cc(C(C)=O)n[nH]1 | 242 |
| CC(=O)[N]c1cc(CC(=O)O)[nH]n1 | CC(=O)[N-]c1cc(CC(=O)O)[nH]n1 | 248 |
| [CH2]C(=O)Nc1cc(C=O)n[nH]1 | [CH2-]C(=O)Nc1cc(C=O)n[nH]1 | 249 |
| [CH2]C(=O)Nc1cc(C(F)(F)F)n[nH]1 | [CH2-]C(=O)Nc1cc(C(F)(F)F)n[nH]1 | 250 |
| CC(=O)NC1=CC(O)=N[N]1 | CC(=O)Nc1cc(O)n[n-]1 | 258 |
| CC(=O)[N]c1cc(N)n[nH]1 | CC(=O)[N-]c1cc(N)n[nH]1 | 265 |
| CC(=O)[N]c1cc(Br)[nH]n1 | CC(=O)[N-]c1cc(Br)[nH]n1 | 272 |
| CC(=O)[N]c1cc(C(C)=O)[nH]n1 | CC(=O)[N-]c1cc(C(C)=O)[nH]n1 | 281 |
| CC(=O)[N]c1cc(C(F)(F)F)[nH]n1 | CC(=O)[N-]c1cc(C(F)(F)F)[nH]n1 | 289 |
| CC(=O)[N]c1cc(C=O)[nH]n1 | CC(=O)[N-]c1cc(C=O)[nH]n1 | 290 |
| CC(=O)NC1=CC(F)=N[N]1 | CC(=O)Nc1cc(F)n[n-]1 | 293 |
| CC(=O)NC1=N[N]C(Br)=C1 | CC(=O)Nc1cc(Br)[n-]n1 | 307 |
| CC(=O)[N]c1cc(C(F)(F)F)n[nH]1 | CC(=O)[N-]c1cc(C(F)(F)F)n[nH]1 | 322 |
| CC(=O)NC1=N[N]C(C(F)(F)F)=C1 | CC(=O)Nc1cc(C(F)(F)F)[n-]n1 | 331 |
| CC(=O)NC1=CC(C(F)(F)F)=N[N]1 | CC(=O)Nc1cc(C(F)(F)F)n[n-]1 | 332 |
| CC(=O)NC1=CC(C=O)=N[N]1 | CC(=O)Nc1cc(C=O)n[n-]1 | 338 |
| CC(=O)NC1=N[N]C(C=O)=C1 | CC(=O)Nc1cc(C=O)[n-]n1 | 338 |
| CC(=O)NC1=N[N]C(CC(=O)O)=C1 | CC(=O)Nc1cc(CC(=O)O)[n-]n1 | 348 |
| CC(=O)Nc1cc(CC([O])=O)[nH]n1 | CC(=O)Nc1cc(CC(=O)[O-])[nH]n1 | 406 |